Calculated conformers (gas phase, atoms numbered as in the SMILES, hydrogens last, from a machine-learned potential, ±0.004 eV)

**OCc1ccc(NC[C@H]2CN[C@@H]3CC[C@H]3C2)cc1**

conformer: shape, ΔE (eV)
1: H19-O1-C2-C3 50°; O1-C2-C3-C4 63°; C5-C6-N7-C8 -164°; C6-N7-C8-C9 177°; N7-C8-C9-C10 63°; C8 on C9 equatorial; C13 on C12 equatorial; C14 on C15 equatorial, 0.000
2: H19-O1-C2-C3 46°; O1-C2-C3-C4 -108°; C5-C6-N7-C8 159°; C6-N7-C8-C9 -63°; N7-C8-C9-C10 178°; C8 on C9 equatorial; C13 on C12 equatorial; C14 on C15 equatorial, 0.008
3: H19-O1-C2-C3 50°; O1-C2-C3-C4 -120°; C5-C6-N7-C8 -24°; C6-N7-C8-C9 -62°; N7-C8-C9-C10 176°; C8 on C9 equatorial; C13 on C12 equatorial; C14 on C15 equatorial, 0.016
4: H19-O1-C2-C3 51°; O1-C2-C3-C4 58°; C5-C6-N7-C8 -28°; C6-N7-C8-C9 -63°; N7-C8-C9-C10 176°; C8 on C9 equatorial; C13 on C12 equatorial; C14 on C15 equatorial, 0.023
5: H19-O1-C2-C3 48°; O1-C2-C3-C4 63°; C5-C6-N7-C8 -163°; C6-N7-C8-C9 174°; N7-C8-C9-C10 173°; C8 on C9 equatorial; C13 on C12 equatorial; C14 on C15 equatorial, 0.026

**CSc1ccc(-c2ccc(C(F)(F)F)cc2)s1**

1: C1-S2-C3-C4 -97°; C5-C6-C7-C8 -155°; C9-C10-C11-F12 -75°, 0.000
2: C1-S2-C3-C4 106°; C5-C6-C7-C8 -22°; C9-C10-C11-F12 -41°, 0.001

**CN(C)/C=C/Cc1ccc(N)cc1**

1: C1-N2-C4-C5 -144°; C4-C5-C6-C7 -122°; C5-C6-C7-C8 52°; C9-C10-N11-H26 -28°, 0.000
2: C1-N2-C4-C5 -8°; C4-C5-C6-C7 -119°; C5-C6-C7-C8 -127°; C9-C10-N11-H26 27°, 0.001
3: C1-N2-C4-C5 -9°; C4-C5-C6-C7 -6°; C5-C6-C7-C8 -86°; C9-C10-N11-H26 -28°, 0.001
4: C1-N2-C4-C5 -8°; C4-C5-C6-C7 114°; C5-C6-C7-C8 115°; C9-C10-N11-H26 27°, 0.002
5: C1-N2-C4-C5 -9°; C4-C5-C6-C7 -6°; C5-C6-C7-C8 -84°; C9-C10-N11-H26 156°, 0.005

**C=CCCN(C=O)CP(C)C**

1: C1-C2-C3-C4 -111°; C2-C3-C4-N5 66°; C3-C4-N5-C6 -100°; C4-N5-C6-O7 178°; C4-N5-C8-P9 78°, 0.000
2: C1-C2-C3-C4 116°; C2-C3-C4-N5 62°; C3-C4-N5-C6 -103°; C4-N5-C6-O7 179°; C4-N5-C8-P9 78°, 0.007
3: C1-C2-C3-C4 115°; C2-C3-C4-N5 175°; C3-C4-N5-C6 101°; C4-N5-C6-O7 -179°; C4-N5-C8-P9 -78°, 0.017
4: C1-C2-C3-C4 -126°; C2-C3-C4-N5 56°; C3-C4-N5-C6 -97°; C4-N5-C6-O7 3°; C4-N5-C8-P9 -79°, 0.021
5: C1-C2-C3-C4 -117°; C2-C3-C4-N5 64°; C3-C4-N5-C6 89°; C4-N5-C6-O7 180°; C4-N5-C8-P9 -77°, 0.034

**COc1cc(N(C)C)oc1Cc1ccccc1**

1: C1-O2-C3-C4 -26°; C4-C5-N6-C7 -8°; O9-C10-C11-C12 -69°; C10-C11-C12-C13 -47°, 0.000
2: C1-O2-C3-C4 -11°; C4-C5-N6-C7 -139°; O9-C10-C11-C12 -65°; C10-C11-C12-C13 -63°, 0.001
3: C1-O2-C3-C4 -15°; C4-C5-N6-C7 -8°; O9-C10-C11-C12 -73°; C10-C11-C12-C13 -72°, 0.003
4: C1-O2-C3-C4 6°; C4-C5-N6-C7 142°; O9-C10-C11-C12 -68°; C10-C11-C12-C13 -95°, 0.028
5: C1-O2-C3-C4 -7°; C4-C5-N6-C7 -5°; O9-C10-C11-C12 77°; C10-C11-C12-C13 -82°, 0.031

**CC(C)(C)CC(=O)OCS**

1: C1-C2-C5-C6 -58°; C2-C5-C6-O7 -81°; C5-C6-O8-C9 -177°; C6-O8-C9-S10 76°; O8-C9-S10-H24 -80°, 0.000
2: C1-C2-C5-C6 -175°; C2-C5-C6-O7 -76°; C5-C6-O8-C9 -179°; C6-O8-C9-S10 -78°; O8-C9-S10-H24 79°, 0.020
3: C1-C2-C5-C6 177°; C2-C5-C6-O7 78°; C5-C6-O8-C9 -179°; C6-O8-C9-S10 80°; O8-C9-S10-H24 79°, 0.069